Tautomeric equilibria, calculated (gas phase, 298.15 K, ±1.4 to 3 kJ/mol):

tautomer A,tautomer B,ΔH (A to B) (kJ/mol),ΔG (A to B) (kJ/mol)
O=[N+]([O-])C1COC(C(F)(F)F)C1,[O-][N+](O)=C1COC(C(F)(F)F)C1,52,50
OCCC(S)=NO,O=NC(S)CCO,88,84
OCCC(S)=NO,OCC=C(S)NO,82,78
OCCC(S)=NO,OCCC(=S)NO,-3,-2
O=CCCC(=O)CCl,O=C(CCl)CC=CO,35,37
O=CCCC(=O)CCl,OC=CCC(O)=CCl,65,69
O=CCCC(=O)CCl,OC=CC=C(O)CCl,56,60
O=CCCC(=O)CCl,O=CCCC(O)=CCl,33,34
CCCOC(=O)C(N)F,CCCOC(O)C(=N)F,78,78
CCCOC(=O)C(N)F,CCCOC(O)=C(N)F,134,135
CCCNC(=O)c1cccc(-c2ccccc2)c1,CCCN=C(O)c1cccc(-c2ccccc2)c1,56,57
O=CCC#CC[N+](=O)[O-],[O-][N+](O)=CC#CC=CO,19,26
O=CCC#CC[N+](=O)[O-],O=CCC#CC=[N+]([O-])O,28,29
O=CCC#CC[N+](=O)[O-],O=[N+]([O-])CC#CC=CO,-4,0